# Computed bonds broken and formed (gas phase, 298.15 K, bond dissociation enthalpies in kJ/mol, machine-learned potential, ±2 kJ/mol)

CC(=O)Oc1cc(C(C)C)no1 + [H][H] (hydrogen) -> CC(C)c1cc(OC=O)on1 + C (methane)
Broken: C-C in CC(=O)Oc1cc(C(C)C)no1 403, H-H in [H][H] (hydrogen) 435
Formed: C-H in CC(C)c1cc(OC=O)on1 419, C-H in C (methane) 438
ΔH = 838 - 857 = -19 kJ/mol

NC(=O)C1CCN(C(F)(F)F)C(=O)C1 + [H][H] (hydrogen) -> FC(F)F (fluoroform) + NC(=O)C1CCNC(=O)C1
Broken: C-N in NC(=O)C1CCN(C(F)(F)F)C(=O)C1 411, H-H in [H][H] (hydrogen) 435
Formed: C-H in FC(F)F (fluoroform) 446, N-H in NC(=O)C1CCNC(=O)C1 448
ΔH = 846 - 894 = -48 kJ/mol

CN(C)c1cccc(NCN)c1 + F (hydrogen fluoride) -> CN(C)c1cccc(NCF)c1 + N (ammonia)
Broken: C-N in CN(C)c1cccc(NCN)c1 335, F-H in F (hydrogen fluoride) 570
Formed: C-F in CN(C)c1cccc(NCF)c1 458, N-H in N (ammonia) 449
ΔH = 905 - 907 = -2 kJ/mol

C=CCc1cc(=O)c2ccccc2o1 + ClCl (chlorine) -> C=CC(Cl)c1cc(=O)c2ccccc2o1 + Cl (hydrogen chloride)
Broken: C-H in C=CCc1cc(=O)c2ccccc2o1 325, Cl-Cl in ClCl (chlorine) 242
Formed: C-Cl in C=CC(Cl)c1cc(=O)c2ccccc2o1 247, H-Cl in Cl (hydrogen chloride) 431
ΔH = 567 - 678 = -111 kJ/mol